Distorted molecules: calculated positions (Å) and forces (eV/Å, ±0.009); atoms in the order of the SMILES, hydrogens last

C#CCC=C=CCF

Energy above the relaxed shape: 1.213 eV

C1: at (-1.397, 2.470, 2.297); force (0.574, 3.046, 4.355)
C2: at (-1.566, 1.762, 1.405); force (-0.106, -4.841, -7.713)
C3: at (-1.579, 0.941, 0.058); force (-3.029, -0.814, 4.216)
C4: at (-1.022, -0.467, 0.271); force (-2.354, 0.233, 3.631)
C5: at (-0.098, -0.886, -0.488); force (2.399, -1.244, -1.185)
C6: at (0.895, -1.336, -1.205); force (-0.569, -2.732, -2.992)
C7: at (2.356, -1.206, -0.973); force (0.307, 0.873, 1.039)
F8: at (2.909, -0.482, -2.049); force (-0.011, -0.862, 0.544)
H9: at (-1.296, 3.017, 3.170); force (0.110, 0.691, 0.864)
H10: at (-2.682, 0.828, -0.146); force (1.047, 0.181, -0.142)
H11: at (-1.126, 1.432, -0.735); force (0.969, 0.994, -1.178)
H12: at (-1.369, -1.140, 1.229); force (0.713, 1.889, -2.577)
H13: at (0.658, -2.042, -2.161); force (0.308, 1.869, 2.223)
H14: at (2.887, -2.172, -0.776); force (-0.453, 0.735, -0.857)
H15: at (2.510, -0.601, -0.071); force (0.096, -0.018, -0.229)

C=C(CO/C=C\CCl)c1ccc(C)cc1

Energy above the relaxed shape: 0.156 eV

C1: at (-2.788, 1.175, -1.253); force (0.032, 0.001, 0.005)
C2: at (-1.770, 1.171, -0.382); force (-0.027, -0.008, -0.033)
C3: at (-2.011, 1.611, 1.037); force (0.008, 0.007, 0.024)
O4: at (-1.442, 0.716, 1.990); force (-0.017, -0.005, -0.011)
C5: at (-1.966, -0.540, 1.933); force (0.042, 0.005, 0.016)
C6: at (-1.229, -1.623, 2.179); force (-0.026, 0.004, -0.011)
C7: at (0.230, -1.570, 2.444); force (-0.011, -0.002, -0.001)
Cl8: at (1.130, -2.532, 1.214); force (0.000, -0.007, 0.001)
C9: at (-0.400, 0.753, -0.745); force (-0.038, -0.020, -0.034)
C10: at (-0.184, -0.196, -1.748); force (0.031, 0.066, 0.077)
C11: at (1.100, -0.596, -2.087); force (-0.481, 2.570, 2.666)
C12: at (2.214, -0.076, -1.428); force (-0.043, 0.079, 0.051)
C13: at (3.597, -0.564, -1.748); force (-0.014, -0.016, -0.041)
C14: at (1.999, 0.868, -0.428); force (0.048, 0.016, 0.029)
C15: at (0.715, 1.272, -0.084); force (0.016, 0.005, 0.009)
H16: at (-3.786, 1.445, -0.936); force (0.001, -0.001, 0.000)
H17: at (-2.645, 0.933, -2.297); force (-0.002, 0.007, 0.024)
H18: at (-1.538, 2.571, 1.240); force (-0.007, -0.006, -0.003)
H19: at (-3.086, 1.714, 1.214); force (0.006, -0.001, -0.001)
H20: at (-3.025, -0.599, 1.707); force (-0.013, -0.006, -0.003)
H21: at (-1.719, -2.586, 2.176); force (0.007, 0.002, 0.004)
H22: at (0.606, -0.555, 2.380); force (0.002, 0.011, -0.004)
H23: at (0.494, -2.007, 3.402); force (0.003, 0.000, 0.002)
H24: at (-1.031, -0.647, -2.246); force (-0.005, -0.005, -0.009)
H25: at (1.228, -1.281, -2.798); force (0.497, -2.687, -2.783)
H26: at (4.346, 0.189, -1.510); force (0.000, 0.008, 0.004)
H27: at (3.827, -1.457, -1.167); force (0.008, -0.013, 0.012)
H28: at (3.690, -0.821, -2.802); force (0.001, 0.002, 0.017)
H29: at (2.847, 1.287, 0.100); force (-0.021, -0.002, -0.008)
H30: at (0.586, 1.998, 0.706); force (0.002, -0.001, 0.000)

O=[N+]([O-])/C=C/C=N\CCl

Energy above the relaxed shape: 0.382 eV

O1: at (-0.648, 0.223, 2.869); force (0.016, -0.003, -0.041)
N2: at (-1.657, 0.053, 2.203); force (-0.025, -0.009, -0.018)
O3: at (-2.800, 0.000, 2.641); force (0.016, 0.004, 0.003)
C4: at (-1.530, -0.106, 0.762); force (-0.054, -0.016, -0.077)
C5: at (-0.337, -0.048, 0.172); force (-5.321, -1.067, -3.551)
C6: at (-0.239, -0.214, -1.279); force (-0.117, -0.012, -0.047)
N7: at (0.818, -0.192, -1.995); force (0.028, -0.004, -0.001)
C8: at (2.094, -0.017, -1.337); force (-0.020, -0.007, 0.003)
Cl9: at (2.315, 1.662, -0.762); force (-0.014, 0.005, 0.012)
H10: at (-2.480, -0.261, 0.279); force (-0.020, -0.005, 0.002)
H11: at (0.434, 0.113, 0.706); force (5.485, 1.117, 3.710)
H12: at (-1.177, -0.369, -1.806); force (0.026, 0.000, -0.002)
H13: at (2.887, -0.195, -2.052); force (0.002, -0.003, -0.007)
H14: at (2.217, -0.670, -0.474); force (-0.001, 0.000, 0.013)